Conformers, computed (isolated molecules, atoms numbered as in the SMILES, hydrogens last, ±0.004 eV):

**COC/C=C(\O)CCCl**

| conformer | shape | energy above the lowest (eV) |
| --- | --- | --- |
| 1 | C1-O2-C3-C4 -70°; O2-C3-C4-C5 -35°; C4-C5-O6-H16 9°; C4-C5-C7-C8 -120°; C5-C7-C8-Cl9 64°; hydrogen bond O6-H···O2 1.85 Å | 0.000 |
| 2 | C1-O2-C3-C4 72°; O2-C3-C4-C5 34°; C4-C5-O6-H16 -7°; C4-C5-C7-C8 -121°; C5-C7-C8-Cl9 66°; hydrogen bond O6-H···O2 1.85 Å | 0.038 |
| 3 | C1-O2-C3-C4 178°; O2-C3-C4-C5 -10°; C4-C5-O6-H16 2°; C4-C5-C7-C8 120°; C5-C7-C8-Cl9 -67°; hydrogen bond O6-H···O2 1.80 Å | 0.048 |
| 4 | C1-O2-C3-C4 -179°; O2-C3-C4-C5 2°; C4-C5-O6-H16 0°; C4-C5-C7-C8 117°; C5-C7-C8-Cl9 179°; hydrogen bond O6-H···O2 1.80 Å | 0.052 |
| 5 | C1-O2-C3-C4 180°; O2-C3-C4-C5 0°; C4-C5-O6-H16 0°; C4-C5-C7-C8 0°; C5-C7-C8-Cl9 180°; hydrogen bond O6-H···O2 1.79 Å | 0.107 |

**CC/C(CC1CC1)=N/C**

| conformer | shape | energy above the lowest (eV) |
| --- | --- | --- |
| 1 | C1-C2-C3-C4 176°; C2-C3-C4-C5 -88°; C3-C4-C5-C6 159° | 0.000 |
| 2 | C1-C2-C3-C4 76°; C2-C3-C4-C5 89°; C3-C4-C5-C6 -158° | 0.025 |
| 3 | C1-C2-C3-C4 173°; C2-C3-C4-C5 57°; C3-C4-C5-C6 147° | 0.028 |
| 4 | C1-C2-C3-C4 78°; C2-C3-C4-C5 69°; C3-C4-C5-C6 149° | 0.055 |
| 5 | C1-C2-C3-C4 103°; C2-C3-C4-C5 -57°; C3-C4-C5-C6 -152° | 0.062 |

**CC/C(CC1CC1)=N\C**

| conformer | shape | energy above the lowest (eV) |
| --- | --- | --- |
| 1 | C1-C2-C3-C4 103°; C2-C3-C4-C5 -66°; C3-C4-C5-C6 89° | 0.000 |
| 2 | C1-C2-C3-C4 87°; C2-C3-C4-C5 74°; C3-C4-C5-C6 76° | 0.007 |
| 3 | C1-C2-C3-C4 95°; C2-C3-C4-C5 -56°; C3-C4-C5-C6 -147° | 0.019 |
| 4 | C1-C2-C3-C4 87°; C2-C3-C4-C5 90°; C3-C4-C5-C6 54° | 0.042 |

**Cc1ccc(C[C@@](N)(O)c2ccccc2)cc1**

| conformer | shape | energy above the lowest (eV) |
| --- | --- | --- |
| 1 | C4-C5-C6-C7 90°; C5-C6-C7-N8 -62°; C6-C7-N8-H25 178°; C6-C7-O9-H27 -55°; C6-C7-C10-C11 80° | 0.000 |
| 2 | C4-C5-C6-C7 -84°; C5-C6-C7-N8 -175°; C6-C7-N8-H25 -177°; C6-C7-O9-H27 45°; C6-C7-C10-C11 68° | 0.007 |
| 3 | C4-C5-C6-C7 93°; C5-C6-C7-N8 -175°; C6-C7-N8-H25 -178°; C6-C7-O9-H27 45°; C6-C7-C10-C11 -109° | 0.009 |
| 4 | C4-C5-C6-C7 82°; C5-C6-C7-N8 177°; C6-C7-N8-H25 -177°; C6-C7-O9-H27 171°; C6-C7-C10-C11 87° | 0.041 |
| 5 | C4-C5-C6-C7 87°; C5-C6-C7-N8 64°; C6-C7-N8-H25 -167°; C6-C7-O9-H27 -78°; C6-C7-C10-C11 -84° | 0.054 |

**C[Si](C)(C)[C@@H](O)CCN**

| conformer | shape | energy above the lowest (eV) |
| --- | --- | --- |
| 1 | C1-Si2-C5-O6 -66°; Si2-C5-O6-H20 170°; Si2-C5-C7-C8 173°; C5-C7-C8-N9 62°; C7-C8-N9-H25 -171°; hydrogen bond O6-H···N9 1.97 Å | 0.000 |
| 2 | C1-Si2-C5-O6 -171°; Si2-C5-O6-H20 83°; Si2-C5-C7-C8 -58°; C5-C7-C8-N9 -59°; C7-C8-N9-H25 -71°; hydrogen bond O6-H···N9 2.00 Å | 0.061 |
| 3 | C1-Si2-C5-O6 170°; Si2-C5-O6-H20 -54°; Si2-C5-C7-C8 -177°; C5-C7-C8-N9 -55°; C7-C8-N9-H25 -167° | 0.162 |
| 4 | C1-Si2-C5-O6 57°; Si2-C5-O6-H20 -171°; Si2-C5-C7-C8 174°; C5-C7-C8-N9 179°; C7-C8-N9-H25 -61° | 0.172 |
| 5 | C1-Si2-C5-O6 62°; Si2-C5-O6-H20 64°; Si2-C5-C7-C8 -176°; C5-C7-C8-N9 -57°; C7-C8-N9-H25 66° | 0.178 |

**C=C(NO)[C@@H](S)S(=O)(=O)[C@@]1(O[C@@H]2CCS2)C[C@H]1CSc1ncco1**

| conformer | shape | energy above the lowest (eV) |
| --- | --- | --- |
| 1 | C1-C2-N3-O4 14°; C2-N3-O4-H28 78°; C1-C2-C5-S6 120°; C2-C5-S6-H30 34°; C2-C5-S7-O8 170°; hydrogen bond N3-H···O9 2.15 Å | 0.000 |
| 2 | C1-C2-N3-O4 13°; C2-N3-O4-H28 -120°; C1-C2-C5-S6 118°; C2-C5-S6-H30 33°; C2-C5-S7-O8 -85° | 0.072 |
| 3 | C1-C2-N3-O4 13°; C2-N3-O4-H28 55°; C1-C2-C5-S6 130°; C2-C5-S6-H30 -163°; C2-C5-S7-O8 71°; hydrogen bond N3-H···O9 2.18 Å | 0.098 |
| 4 | C1-C2-N3-O4 -18°; C2-N3-O4-H28 121°; C1-C2-C5-S6 -30°; C2-C5-S6-H30 177°; C2-C5-S7-O8 64°; hydrogen bond N3-H···O8 2.22 Å | 0.193 |
| 5 | C1-C2-N3-O4 -143°; C2-N3-O4-H28 46°; C1-C2-C5-S6 -41°; C2-C5-S6-H30 -76°; C2-C5-S7-O8 -86°; hydrogen bond O4-H···O9 1.94 Å | 0.282 |